Electron affinities of radicals (calculated, isolated molecules, 298.15 K, ±0.7 kcal/mol)

radical: anion; electron affinity (kcal/mol)
CC(C)N1c2ccc(OC(F)(F)F)c(F)c2CSC1N[O]: CC(C)N1c2ccc(OC(F)(F)F)c(F)c2CSC1N[O-]; 32.7
CC(C)[N]C(=O)C1CC1C(C)(C)C: CC(C)[N-]C(=O)C1CC1C(C)(C)C; 63.7
CC(C)NC(=O)[C]1CC1C(C)(C)C: CC(C)NC(=O)[C-]1CC1C(C)(C)C; 38.3
CC(C)[N]C(=O)c1cc2ccncc2cc1NO: CC(C)[N-]C(=O)c1cc2ccncc2cc1NO; 79.6
CC(C)NC(=O)c1cc2ccncc2cc1[N]O: CC(C)NC(=O)c1cc2ccncc2cc1[N-]O; 58.3
CC(C)NC(=O)c1cc2ccncc2cc1N[O]: CC(C)NC(=O)c1cc2ccncc2cc1N[O-]; 37.0
CC(C)[N]Cc1ccncc1C#N: CC(C)[N-]Cc1ccncc1C#N; 37.5